## Calculated electron affinities of radicals (gas phase, 298.15 K, ±2 kJ/mol)

radical	anion	electron affinity (kJ/mol)
[CH2]C(=O)OCC=CCCc1ccccc1	[CH2-]C(=O)OCC=CCCc1ccccc1	174
[C]#CC=CN(C)C	[C-]#CC=CN(C)C	224
O=C(OC(F)(F)F)[C]1CC1	O=C(OC(F)(F)F)[C-]1CC1	232
[CH2]C(=O)Oc1ccc(SC)nn1	[CH2-]C(=O)Oc1ccc(SC)nn1	243
[NH]c1ccc(C=NO)cc1	[NH-]c1ccc(C=NO)cc1	197
Nc1ccc(C=N[O])cc1	Nc1ccc(C=N[O-])cc1	163